**Computed torsional profiles (gas phase, the rest relaxed at each angle, atoms numbered as in the SMILES, hydrogens last, machine-learned potential, ±0.1 kcal/mol)**

**CO[C@@H](C)N**

| C1-O2-C3-C4 angle (degrees) | relative energy (kcal/mol) |
| --- | --- |
| -150 | 3.1 |
| -120 | 5.4 |
| -90 | 3.2 |
| -60 | 1.7 |
| -30 | 3.3 |
| 0 | 5.2 |
| 30 | 3.3 |
| 60 | 0.8 |
| 90 | 0.8 |
| 120 | 2.0 |
| 150 | 0.7 |
| 180 | 0.2 |

**c1cnc(-c2ccncc2)nc1**

| N3-C4-C5-C6 angle (degrees) | relative energy (kcal/mol) |
| --- | --- |
| -150 | 0.9 |
| -120 | 3.9 |
| -90 | 6.2 |
| -60 | 3.9 |
| -30 | 0.9 |
| 0 | 0.0 |
| 30 | 0.9 |
| 60 | 3.9 |
| 90 | 6.2 |
| 120 | 3.9 |
| 150 | 0.9 |
| 180 | 0.0 |

**FC(F)C1CCCC1**

| F1-C2-C4-C5 angle (degrees) | relative energy (kcal/mol) |
| --- | --- |
| -150 | 1.9 |
| -120 | 4.1 |
| -90 | 2.2 |
| -60 | 0.5 |
| -30 | 2.8 |
| 0 | 5.1 |
| 30 | 2.8 |
| 60 | 0.5 |
| 90 | 2.2 |
| 120 | 4.1 |
| 150 | 1.9 |
| 180 | 0.0 |